## Vibrations of CCc1cc(F)cc(S)c1, C8H9FS, calculated (gas phase, harmonic)

Vibrational wavenumbers, cm⁻¹: 28, 103, 114, 186, 194, 233, 238, 302, 315, 411, 488, 512, 536, 571, 622, 702, 794, 854, 865, 870, 886, 930, 958, 1018, 1025, 1084, 1092, 1134, 1170, 1256, 1292, 1308, 1334, 1362, 1413, 1477, 1490, 1498, 1504, 1516, 1635, 1653, 2720, 3040, 3049, 3090, 3121, 3122, 3174, 3202, 3210
Zero-point energy: 92.5 kcal/mol
Entropy at 298.15 K (vibrations below 60 cm^-1 counted as 60): 415.8 J/(mol K)
Rotational constants (GHz): 1.290, 0.870, 0.544